## Bond lengths and angles (computed, isolated molecules, atoms numbered as in the SMILES, hydrogens last)

### COCC(=O)OC(=O)CCC(=O)O

bond,length (Å)
C1-O2,1.414
O2-C3,1.403
C3-C4,1.512
C4=O5,1.190
C4-O6,1.382
O6-C7,1.374
C7=O8,1.195
C7-C9,1.502
C9-C10,1.518
C10-C11,1.503
C11=O12,1.203
C11-O13,1.345

angle,value (degrees)
C1-O2-C3,111.4
O2-C3-C4,110.1
C3-C4-O5,124.0
C3-C4-O6,115.9
O5-C4-O6,120.0
C4-O6-C7,118.5
O6-C7-O8,122.8
O6-C7-C9,111.4
O8-C7-C9,125.8
C7-C9-C10,114.9
C9-C10-C11,111.6
C10-C11-O12,125.0
C10-C11-O13,111.8
O12-C11-O13,123.2

### CN[C@H]1OC[C@@](C=O)(NC(C)=O)CC[C@H]1Sc1ccnc(Cl)n1

bond,length (Å)
C1-N2,1.453
N2-C3,1.422
C3-O4,1.443
O4-C5,1.409
C5-C6,1.540
C6-C7,1.518
C7=O8,1.208
C6-N9,1.448
N9-C10,1.354
C10-C11,1.508
C10=O12,1.223
C6-C13,1.549
C13-C14,1.528
C14-C15,1.527
C15-S16,1.818
S16-C17,1.747
C17:C18,1.401
C18:C19,1.376
C19:N20,1.345
N20:C21,1.316
C21-Cl22,1.728
C21:N23,1.329
C15-C3,1.525
N23:C17,1.334

angle,value (degrees)
C1-N2-C3,115.0
N2-C3-O4,115.9
N2-C3-C15,111.3
O4-C3-C15,109.7
C3-O4-C5,116.1
O4-C5-C6,112.9
C5-C6-C7,107.1
C5-C6-N9,108.7
C5-C6-C13,114.0
C7-C6-N9,106.2
C7-C6-C13,107.0
N9-C6-C13,113.4
C6-C7-O8,123.8
C6-N9-C10,124.7

### CP(C)N(Cc1ccccc1)C(=O)O

bond,length (Å)
C1-P2,1.828
P2-C3,1.827
P2-N4,1.743
N4-C5,1.477
C5-C6,1.507
C6:C7,1.396
C7:C8,1.390
C8:C9,1.392
C9:C10,1.390
C10:C11,1.392
N4-C12,1.365
C12=O13,1.212
C12-O14,1.355
C11:C6,1.394

angle,value (degrees)
C1-P2-C3,100.8
C1-P2-N4,103.2
C3-P2-N4,103.8
P2-N4-C5,114.7
P2-N4-C12,129.2
C5-N4-C12,114.9
N4-C5-C6,111.9
C5-C6-C7,120.5
C5-C6-C11,120.3
C7-C6-C11,119.1
C6-C7-C8,120.3
C7-C8-C9,120.3
C8-C9-C10,119.8
C9-C10-C11,120.0